Bonds broken and formed (computed, isolated molecules, 298.15 K, bond dissociation enthalpies in kJ/mol, ±2 kJ/mol)

ClCSCc1ccccc1 + hydrogen ([H][H]) → toluene (Cc1ccccc1) + SCCl; broken C-S in ClCSCc1ccccc1 271.8, H-H in hydrogen ([H][H]) 435.4; formed C-H in toluene (Cc1ccccc1) 374.7, S-H in SCCl 365.5; ΔH 707.2 - 740.2 = -33.0 kJ/mol

FC(F)(F)CSCBr + hydrogen chloride (Cl) → ClCSCBr + fluoroform (FC(F)F); broken C-C in FC(F)(F)CSCBr 386.7, Cl-H in hydrogen chloride (Cl) 431.1; formed C-Cl in ClCSCBr 322.5, C-H in fluoroform (FC(F)F) 446.1; ΔH 817.8 - 768.6 = 49.2 kJ/mol

FC(F)(F)CSCCl + ammonia (N) → NC(F)(F)F + CSCCl; broken C-C in FC(F)(F)CSCCl 387.3, N-H in ammonia (N) 448.6; formed C-N in NC(F)(F)F 436.3, C-H in CSCCl 398.6; ΔH 835.9 - 834.9 = 1.0 kJ/mol

FC(F)(F)CSCc1ccccc1 + hydrogen chloride (Cl) → ClCSCc1ccccc1 + fluoroform (FC(F)F); broken C-C in FC(F)(F)CSCc1ccccc1 389.1, Cl-H in hydrogen chloride (Cl) 431.1; formed C-Cl in ClCSCc1ccccc1 324.7, C-H in fluoroform (FC(F)F) 446.1; ΔH 820.2 - 770.8 = 49.4 kJ/mol

FCSCF + methane (C) → CCSCF + hydrogen fluoride (F); broken C-F in FCSCF 442.3, C-H in methane (C) 438.0; formed C-C in CCSCF 351.2, F-H in hydrogen fluoride (F) 570.3; ΔH 880.3 - 921.5 = -41.2 kJ/mol